# Enthalpies of isomers (computed, isolated molecules, 298.15 K, ±2 kJ/mol)

## C5H9BO4

isomer: enthalpy above the lowest of these (kJ/mol)
- CC(=O)OCBCC(=O)O: 205.7
- CC#CCC(O)(O)B(O)O: 91.6
- C=CO[C@H](O)/C=C\B(O)O: 78.9
- C=C(O)CO/C=C\B(O)O: 73.9
- CC(=O)[C@H](O)/C=C\B(O)O: 0.0

## C13H19NO

- CC(C)(C)[C@H]1c2ccccc2C[C@@H]1NO: 202.2
- c1ccc(OC[C@H]2CCCNCC2)cc1: 156.9
- O[C@H](c1ccccc1)[C@@H]1CCCCCN1: 113.8
- CC(C)CN(C)C(=O)Cc1ccccc1: 56.2
- CC(=O)N(c1ccc(C)cc1)C(C)(C)C: 41.3
- CC(C)(C)CCc1cccc(C(N)=O)c1: 0.0